## Molecules in contact (computed, gas phase, best geometry found, against the relaxed molecules far apart, ±0.4 kJ/mol)

pair: interaction energy (kJ/mol)
C[S@@](=O)C[P@@H]Br with COC: -26.1

21
C[S@@](=O)C[P@@H]Br and COC, interaction energy -26.1 kJ/mol
C -0.675 2.245 -0.502
S 0.207 1.583 0.916
O 0.179 2.625 1.972
C -1.075 0.388 1.375
P -0.759 -0.454 2.976
Br 1.186 -1.447 2.508
H -0.060 3.045 -0.908
H -1.631 2.644 -0.166
H -0.800 1.449 -1.234
H -1.176 -0.342 0.574
H -2.006 0.953 1.494
H -0.199 0.678 3.609
C 1.608 -0.699 -1.512
O 0.207 -0.843 -1.399
C -0.151 -2.204 -1.290
H 1.822 0.361 -1.613
H 2.113 -1.081 -0.621
H 1.981 -1.230 -2.393
H -1.234 -2.253 -1.209
H 0.300 -2.658 -0.403
H 0.165 -2.763 -2.175